# Conformers (computed, gas phase, atoms numbered as in the SMILES, hydrogens last, from a machine-learned potential, ±0.1 kcal/mol)

## CC/N=C(\CC#N)OC

| conformer | shape | energy above the lowest (kcal/mol) |
| --- | --- | --- |
| 1 | C1-C2-N3-C4 -111°; N3-C4-C5-C6 67°; N3-C4-O8-C9 -1° | 0.00 |
| 2 | C1-C2-N3-C4 175°; N3-C4-C5-C6 -77°; N3-C4-O8-C9 2° | 0.56 |
| 3 | C1-C2-N3-C4 -170°; N3-C4-C5-C6 -148°; N3-C4-O8-C9 1° | 1.53 |
| 4 | C1-C2-N3-C4 -102°; N3-C4-C5-C6 171°; N3-C4-O8-C9 -1° | 1.56 |

19
CC/N=C(\CC#N)OC conformer 1, 0.00 kcal/mol
C -2.19 1.05 -0.09
C -0.86 1.20 0.63
N 0.22 0.73 -0.23
C 0.85 -0.32 0.06
C 0.69 -1.23 1.27
C -0.60 -1.91 1.26
N -1.63 -2.44 1.24
O 1.84 -0.80 -0.72
C 2.09 -0.04 -1.91
H -2.99 1.46 0.52
H -2.17 1.58 -1.04
H -2.40 -0.00 -0.28
H -0.67 2.25 0.83
H -0.90 0.69 1.59
H 0.76 -0.65 2.19
H 1.48 -1.96 1.26
H 2.89 -0.57 -2.42
H 1.20 0.01 -2.52
H 2.40 0.97 -1.65

19
CC/N=C(\CC#N)OC conformer 2, 0.56 kcal/mol
C 2.14 0.75 1.49
C 0.78 0.10 1.27
N 0.28 0.46 -0.06
C -0.79 -0.06 -0.46
C -1.68 -1.04 0.28
C -1.12 -2.39 0.27
N -0.66 -3.45 0.26
O -1.31 0.21 -1.67
C -0.53 1.09 -2.48
H 2.06 1.83 1.41
H 2.85 0.40 0.74
H 2.52 0.49 2.48
H 0.08 0.45 2.03
H 0.87 -0.98 1.37
H -1.79 -0.72 1.32
H -2.66 -1.06 -0.19
H -1.07 1.17 -3.42
H -0.44 2.06 -2.00
H 0.47 0.68 -2.64

19
CC/N=C(\CC#N)OC conformer 3, 1.53 kcal/mol
C 2.79 0.60 0.03
C 1.48 0.19 0.67
N 0.45 0.07 -0.35
C -0.75 -0.08 -0.01
C -1.30 -0.10 1.41
C -2.48 -0.96 1.55
N -3.39 -1.65 1.70
O -1.75 -0.18 -0.90
C -1.34 -0.16 -2.27
H 3.58 0.70 0.78
H 2.68 1.55 -0.49
H 3.10 -0.15 -0.70
H 1.20 0.93 1.43
H 1.61 -0.77 1.19
H -0.53 -0.45 2.09
H -1.58 0.91 1.70
H -2.26 -0.26 -2.84
H -0.84 0.78 -2.50
H -0.66 -0.97 -2.48

19
CC/N=C(\CC#N)OC conformer 4, 1.56 kcal/mol
C -0.21 -1.72 1.91
C 0.55 -1.57 0.60
N 0.80 -0.17 0.32
C 0.07 0.44 -0.52
C -1.06 -0.16 -1.34
C -1.84 0.83 -2.08
N -2.49 1.57 -2.68
O 0.25 1.74 -0.81
C 1.30 2.39 -0.09
H -0.33 -2.77 2.17
H 0.33 -1.22 2.71
H -1.20 -1.27 1.84
H 1.52 -2.06 0.68
H 0.01 -2.09 -0.21
H -1.73 -0.71 -0.69
H -0.65 -0.87 -2.05
H 1.31 3.40 -0.46
H 1.09 2.36 0.98
H 2.25 1.89 -0.27

## CC/N=C(\CC(=O)OC)OC

| conformer | shape | energy above the lowest (kcal/mol) |
| --- | --- | --- |
| 1 | C1-C2-N3-C4 118°; N3-C4-C5-C6 -77°; C4-C5-C6-O7 -1°; C5-C6-O8-C9 180°; N3-C4-O10-C11 3° | 0.00 |
| 2 | C1-C2-N3-C4 -117°; N3-C4-C5-C6 71°; C4-C5-C6-O7 13°; C5-C6-O8-C9 -179°; N3-C4-O10-C11 -2° | 0.00 |
| 3 | C1-C2-N3-C4 -119°; N3-C4-C5-C6 83°; C4-C5-C6-O7 -21°; C5-C6-O8-C9 178°; N3-C4-O10-C11 -3° | 0.08 |
| 4 | C1-C2-N3-C4 -108°; N3-C4-C5-C6 68°; C4-C5-C6-O7 -130°; C5-C6-O8-C9 180°; N3-C4-O10-C11 -2° | 0.17 |
| 5 | C1-C2-N3-C4 -99°; N3-C4-C5-C6 -87°; C4-C5-C6-O7 4°; C5-C6-O8-C9 -179°; N3-C4-O10-C11 4° | 0.47 |

## CC/N=C(/CC(C)C)OC

| conformer | shape | energy above the lowest (kcal/mol) |
| --- | --- | --- |
| 1 | C1-C2-N3-C4 -174°; N3-C4-C5-C6 13°; C4-C5-C6-C7 71°; N3-C4-O9-C10 180° | 0.00 |
| 2 | C1-C2-N3-C4 87°; N3-C4-C5-C6 10°; C4-C5-C6-C7 71°; N3-C4-O9-C10 176° | 0.19 |
| 3 | C1-C2-N3-C4 179°; N3-C4-C5-C6 -101°; C4-C5-C6-C7 68°; N3-C4-O9-C10 -162° | 0.26 |
| 4 | C1-C2-N3-C4 -180°; N3-C4-C5-C6 -72°; C4-C5-C6-C7 174°; N3-C4-O9-C10 -174° | 0.95 |
| 5 | C1-C2-N3-C4 -85°; N3-C4-C5-C6 -75°; C4-C5-C6-C7 174°; N3-C4-O9-C10 -168° | 1.00 |

## CC/N=C(\CC(C)C)OC

| conformer | shape | energy above the lowest (kcal/mol) |
| --- | --- | --- |
| 1 | C1-C2-N3-C4 -93°; N3-C4-C5-C6 -108°; C4-C5-C6-C7 -173°; N3-C4-O9-C10 1° | 0.00 |
| 2 | C1-C2-N3-C4 178°; N3-C4-C5-C6 -110°; C4-C5-C6-C7 63°; N3-C4-O9-C10 0° | 0.17 |
| 3 | C1-C2-N3-C4 -98°; N3-C4-C5-C6 127°; C4-C5-C6-C7 179°; N3-C4-O9-C10 0° | 0.22 |
| 4 | C1-C2-N3-C4 175°; N3-C4-C5-C6 -85°; C4-C5-C6-C7 -61°; N3-C4-O9-C10 1° | 0.61 |

## CC/N=C(\CC(F)F)OC

| conformer | shape | energy above the lowest (kcal/mol) |
| --- | --- | --- |
| 1 | C1-C2-N3-C4 -90°; N3-C4-C5-C6 125°; C4-C5-C6-F7 180°; N3-C4-O9-C10 0° | 0.00 |
| 2 | C1-C2-N3-C4 116°; N3-C4-C5-C6 -99°; C4-C5-C6-F7 -176°; N3-C4-O9-C10 2° | 0.03 |
| 3 | C1-C2-N3-C4 -98°; N3-C4-C5-C6 -105°; C4-C5-C6-F7 66°; N3-C4-O9-C10 1° | 0.12 |
| 4 | C1-C2-N3-C4 -173°; N3-C4-C5-C6 109°; C4-C5-C6-F7 178°; N3-C4-O9-C10 -1° | 0.28 |
| 5 | C1-C2-N3-C4 180°; N3-C4-C5-C6 -109°; C4-C5-C6-F7 65°; N3-C4-O9-C10 1° | 0.29 |

## CC/N=C(/CC)OC

| conformer | shape | energy above the lowest (kcal/mol) |
| --- | --- | --- |
| 1 | C1-C2-N3-C4 -86°; N3-C4-C5-C6 -2°; N3-C4-O7-C8 -174° | 0.00 |
| 2 | C1-C2-N3-C4 -87°; N3-C4-C5-C6 -101°; N3-C4-O7-C8 -159° | 0.70 |
| 3 | C1-C2-N3-C4 -178°; N3-C4-C5-C6 -97°; N3-C4-O7-C8 -166° | 0.70 |
| 4 | C1-C2-N3-C4 87°; N3-C4-C5-C6 -99°; N3-C4-O7-C8 -163° | 0.98 |